**Computed reaction enthalpies from bond strengths (isolated molecules, 298.15 K, bond dissociation enthalpies in kJ/mol, machine-learned potential, ±3 kJ/mol)**

CS(=O)(=O)c1cccc2cc(CN)[nH]c12 + OO (hydrogen peroxide) → NCc1cc2cccc(O)c2[nH]1 + CS(=O)(=O)O; broken C-S in CS(=O)(=O)c1cccc2cc(CN)[nH]c12 367, O-O in OO (hydrogen peroxide) 210; formed C-O in NCc1cc2cccc(O)c2[nH]1 468, S-O in CS(=O)(=O)O 378; ΔH 577 - 846 = -269 kJ/mol